**Enthalpies of isomers of C9H12O3, calculated (gas phase, 298.15 K, ±0.9 kJ/mol)**

isomer: ΔH relative to the lowest isomer listed (kJ/mol)
CC(=O)C/C=C\C=C\CC(=O)O: 4
CC(=O)C/C=C/C=C\CC(=O)O: 6
CC(=O)C/C=C\C=C/CC(=O)O: 10
CC(=O)C/C=C/C=C/CC(=O)O: 0